**Acidities (calculated, isolated molecules, 298.15 K, machine-learned potential, ±0.02 eV)**

**CC(=O)OCS(=O)(=O)NCC(C)(C)C**

{"ion_formed": "CC(=O)OCS(=O)(=O)[N-]CC(C)(C)C", "atom": "N", "deprotonation_enthalpy_ev": 14.796}
{"ion_formed": "[CH2-]C(=O)OCS(=O)(=O)NCC(C)(C)C", "atom": "C", "deprotonation_enthalpy_ev": 15.145}
{"ion_formed": "CC(=O)O[CH-]S(=O)(=O)NCC(C)(C)C", "atom": "C", "deprotonation_enthalpy_ev": 15.732}

**NS(=O)(=O)c1ncc(F)c(OC(F)(F)F)n1**

{"ion_formed": "[NH-]S(=O)(=O)c1ncc(F)c(OC(F)(F)F)n1", "atom": "N", "deprotonation_enthalpy_ev": 14.534}

**O=CCC(=S)CF**

{"ion_formed": "O=C[CH-]C(=S)CF", "atom": "C", "deprotonation_enthalpy_ev": 13.982}

**C=CCC(C)(C)S(C)(=O)=O**

{"ion_formed": "C=CCC(C)(C)S([CH2-])(=O)=O", "atom": "C", "deprotonation_enthalpy_ev": 15.781}

**CC#CC(CS)CC=O**

{"ion_formed": "CC#CC(C[S-])CC=O", "atom": "S", "deprotonation_enthalpy_ev": 14.943}
{"ion_formed": "CC#CC([CH-]C=O)CS", "atom": "C", "deprotonation_enthalpy_ev": 15.498}

**CONC(=O)O**

{"ion_formed": "CONC(=O)[O-]", "atom": "O", "deprotonation_enthalpy_ev": 14.683}
{"ion_formed": "CO[N-]C(=O)O", "atom": "N", "deprotonation_enthalpy_ev": 15.092}

**O=C(O)CC(=O)NCO**

{"ion_formed": "O=C([O-])CC(=O)NCO", "atom": "O", "deprotonation_enthalpy_ev": 14.201}
{"ion_formed": "O=C(O)CC(=O)[N-]CO", "atom": "N", "deprotonation_enthalpy_ev": 14.428}
{"ion_formed": "O=C(O)[CH-]C(=O)NCO", "atom": "C", "deprotonation_enthalpy_ev": 14.504}
{"ion_formed": "O=C(O)CC(=O)NC[O-]", "atom": "O", "deprotonation_enthalpy_ev": 15.115}